Distorted molecules, calculated positions (Å), relaxed positions (Å), forces (eV/Å, ±0.009) and work on the way back, half of force times distance (eV). Atoms in the order of the SMILES, hydrogens last

O=C(O)C/C=N/OC(=O)C[SiH3]

atom,x (Å),y (Å),z (Å),x0 (Å),y0 (Å),z0 (Å),Fx (eV/Å),Fy (eV/Å),Fz (eV/Å),work (eV)
O1,-2.569,-1.892,2.464,-2.569,-1.892,2.464,-1.011,-2.160,-6.656,0.000
C2,-2.854,-2.445,1.029,-2.787,-2.317,1.360,3.512,6.425,16.350,3.235
O3,-3.581,-3.375,1.120,-3.581,-3.375,1.120,-4.904,-6.723,-3.323,0.000
C4,-2.242,-1.744,0.079,-2.242,-1.744,0.079,1.553,1.256,-5.779,0.000
C5,-1.250,-0.663,0.341,-1.250,-0.663,0.341,-0.058,0.066,0.868,0.000
N6,-0.130,-0.732,-0.259,-0.130,-0.732,-0.259,-0.063,-0.176,-0.047,0.000
O7,0.650,0.387,0.108,0.650,0.387,0.108,-0.188,-0.073,-0.009,0.000
C8,1.903,0.359,-0.457,1.903,0.359,-0.457,0.050,0.004,-0.040,0.000
O9,2.313,-0.512,-1.163,2.313,-0.512,-1.163,-0.007,-0.007,-0.002,0.000
C10,2.630,1.609,-0.075,2.630,1.609,-0.075,-0.011,-0.014,0.002,0.000
Si11,2.386,2.972,-1.354,2.386,2.972,-1.354,-0.014,0.019,0.003,0.000
H12,-3.903,-3.678,1.979,-3.903,-3.678,1.979,0.700,0.943,0.421,0.000
H13,-3.092,-1.356,-0.488,-3.092,-1.356,-0.488,0.124,0.296,-0.784,0.000
H14,-1.793,-2.535,-0.518,-1.793,-2.535,-0.518,0.395,0.261,-0.996,0.000
H15,-1.490,0.144,1.025,-1.490,0.144,1.025,-0.092,-0.101,-0.012,0.000
H16,2.286,1.970,0.893,2.286,1.970,0.893,0.001,0.003,0.003,0.000
H17,3.691,1.375,-0.021,3.691,1.375,-0.021,0.005,0.000,0.006,0.000
H18,2.901,2.527,-2.659,2.901,2.527,-2.659,0.000,-0.002,-0.003,0.000
H19,3.125,4.167,-0.906,3.125,4.167,-0.906,-0.003,-0.012,-0.003,0.000
H20,0.952,3.295,-1.468,0.952,3.295,-1.468,0.011,-0.005,0.001,0.000

Sum of the work: 3.235 eV. Energy above the relaxed shape: 3.991 eV

C=C(C)C[C@H](O)[C@H](O)[C@H]1CO1

atom,x (Å),y (Å),z (Å),x0 (Å),y0 (Å),z0 (Å),Fx (eV/Å),Fy (eV/Å),Fz (eV/Å),work (eV)
C1,-0.794,1.787,-2.657,-0.794,1.787,-2.657,0.052,0.090,-0.037,0.000
C2,-0.736,1.757,-1.321,-0.736,1.757,-1.321,0.249,-0.017,0.288,0.000
C3,-0.238,2.922,-0.519,-0.238,2.922,-0.519,2.668,-1.026,1.866,0.000
C4,-1.127,0.528,-0.551,-1.127,0.528,-0.551,-0.005,-0.036,0.015,0.000
C5,0.104,-0.256,-0.107,0.104,-0.256,-0.107,0.013,-0.039,0.024,0.000
O6,0.866,-0.694,-1.220,0.866,-0.694,-1.220,-0.003,0.033,-0.040,0.000
C7,-0.280,-1.507,0.662,-0.280,-1.507,0.662,-0.010,0.000,-0.014,0.000
O8,-0.989,-1.105,1.813,-0.989,-1.105,1.813,0.000,-0.014,0.019,0.000
C9,0.940,-2.314,1.040,0.940,-2.314,1.040,-0.015,0.016,-0.001,0.000
C10,1.683,-2.019,2.260,1.683,-2.019,2.260,0.030,-0.009,-0.013,0.000
O11,0.760,-3.123,2.210,0.760,-3.123,2.210,-0.005,-0.008,0.005,0.000
H12,-0.484,2.662,-3.213,-0.484,2.662,-3.213,0.010,-0.021,0.005,0.000
H13,-1.176,0.946,-3.220,-1.176,0.946,-3.220,-0.031,0.009,0.013,0.000
H14,0.061,3.749,-1.161,0.061,3.749,-1.161,0.252,-0.069,0.139,0.000
H15,0.871,2.554,0.284,0.616,2.639,0.098,-3.447,1.196,-2.482,0.721
H16,-1.017,3.272,0.161,-1.017,3.272,0.161,0.262,-0.105,0.192,0.000
H17,-1.702,0.794,0.336,-1.702,0.794,0.336,0.002,0.007,0.011,0.000
H18,-1.739,-0.129,-1.173,-1.739,-0.129,-1.173,0.002,0.012,0.004,0.000
H19,0.721,0.364,0.553,0.721,0.364,0.553,-0.023,-0.009,-0.013,0.000
H20,0.869,0.021,-1.865,0.869,0.021,-1.865,0.016,-0.026,0.025,0.000
H21,-0.913,-2.127,0.015,-0.913,-2.127,0.015,0.001,-0.004,0.004,0.000
H22,-0.958,-1.855,2.418,-0.958,-1.855,2.418,-0.004,0.013,-0.011,0.000
H23,1.450,-2.806,0.223,1.450,-2.806,0.223,0.007,-0.005,-0.006,0.000
H24,2.722,-2.309,2.331,2.722,-2.309,2.331,-0.013,0.005,0.000,0.000
H25,1.363,-1.197,2.886,1.363,-1.197,2.886,-0.008,0.009,0.008,0.000

Sum of the work: 0.721 eV. Energy above the relaxed shape: 0.980 eV